Distorted molecules, computed positions (Å) and forces (eV/Å, ±0.009). Atoms in the order of the SMILES, hydrogens last

# OB(O)[C@@H]1CC[C@H](O)CC1

Energy above the relaxed shape: 1.56 eV

O1: at (1.10, -3.15, -0.11); force (2.22, -7.20, -0.99)
B2: at (0.16, -2.42, 0.36); force (-2.51, 5.16, 0.90)
O3: at (-1.02, -2.90, 0.77); force (-1.58, -1.06, 0.73)
C4: at (0.38, -0.76, 0.37); force (-0.64, -1.81, 0.82)
C5: at (-0.80, 0.10, 1.00); force (1.67, -5.17, 0.26)
C6: at (-0.42, 1.46, 0.99); force (-0.04, 3.49, -1.36)
C7: at (-0.08, 1.99, -0.44); force (-0.49, 1.07, 1.37)
O8: at (-1.16, 1.87, -1.35); force (-0.81, 0.45, 0.59)
C9: at (1.00, 1.21, -1.00); force (3.76, -0.67, -1.35)
C10: at (0.72, -0.25, -1.02); force (0.11, -1.64, -0.06)
H11: at (0.90, -4.26, -0.04); force (0.67, 4.89, -0.29)
H12: at (-1.68, -2.27, 1.10); force (0.74, -0.24, -0.31)
H13: at (1.24, -0.65, 1.01); force (0.63, 0.43, 0.37)
H14: at (-0.92, -0.28, 2.03); force (-0.42, 0.26, -0.62)
H15: at (-1.62, -0.16, 0.36); force (-1.10, 0.28, -0.10)
H16: at (0.38, 1.68, 1.67); force (0.64, 0.07, 0.19)
H17: at (-1.25, 2.05, 1.30); force (-0.86, 0.88, 0.57)
H18: at (0.22, 3.05, -0.36); force (-0.19, -0.17, 0.00)
H19: at (-1.90, 2.36, -0.97); force (0.34, -0.32, -0.37)
H20: at (1.27, 1.50, -2.02); force (-0.43, 0.42, -0.13)
H21: at (2.00, 1.36, -0.48); force (-1.33, 0.04, -0.01)
H22: at (1.59, -0.83, -1.39); force (-0.46, 0.51, 0.08)
H23: at (-0.13, -0.52, -1.65); force (0.11, 0.33, -0.28)

# C[C@H](N)[N+](=O)[O-]

Energy above the relaxed shape: 0.26 eV

C1: at (0.62, 1.12, 0.37); force (-1.37, -0.79, 2.34)
C2: at (0.25, -0.17, -0.30); force (1.63, -1.77, -1.25)
N3: at (-0.66, -0.03, -1.38); force (1.62, 2.16, 1.23)
N4: at (-0.28, -1.14, 0.77); force (-0.72, -0.18, 1.11)
O5: at (0.54, -1.77, 1.44); force (-0.77, 0.58, -0.73)
O6: at (-1.52, -1.18, 0.95); force (1.50, -0.04, -0.25)
H7: at (1.04, 1.79, -0.31); force (0.97, 0.92, -1.10)
H8: at (1.27, 0.90, 1.24); force (-0.32, 0.35, -0.75)
H9: at (-0.31, 1.59, 0.75); force (0.45, -0.19, -0.07)
H10: at (1.19, -0.72, -0.66); force (-1.24, 0.71, 0.48)
H11: at (-1.47, 0.41, -1.04); force (-1.19, 0.43, 0.11)
H12: at (-0.86, -0.85, -1.82); force (-0.59, -2.18, -1.11)